## Calculated conformers (isolated molecules, atoms numbered as in the SMILES, hydrogens last, from a machine-learned potential, ±0.1 kcal/mol)

### CO/C=C/OCF

{"conformer": "1", "shape": "C1-O2-C3-C4 2°; C3-C4-O5-C6 130°; C4-O5-C6-F7 70°", "delta_e_kcal_per_mol": 0.00}
{"conformer": "2", "shape": "C1-O2-C3-C4 1°; C3-C4-O5-C6 -21°; C4-O5-C6-F7 76°", "delta_e_kcal_per_mol": 0.37}
{"conformer": "3", "shape": "C1-O2-C3-C4 -142°; C3-C4-O5-C6 16°; C4-O5-C6-F7 -74°", "delta_e_kcal_per_mol": 1.35}
{"conformer": "4", "shape": "C1-O2-C3-C4 147°; C3-C4-O5-C6 -139°; C4-O5-C6-F7 -72°", "delta_e_kcal_per_mol": 2.06}
{"conformer": "5", "shape": "C1-O2-C3-C4 0°; C3-C4-O5-C6 -1°; C4-O5-C6-F7 -179°", "delta_e_kcal_per_mol": 3.51}

### CO/C=C/OC[S@](C)=O

{"conformer": "1", "shape": "C1-O2-C3-C4 2°; C3-C4-O5-C6 138°; C4-O5-C6-S7 79°; O5-C6-S7-C8 50°", "delta_e_kcal_per_mol": 0.00}
{"conformer": "2", "shape": "C1-O2-C3-C4 -1°; C3-C4-O5-C6 -139°; C4-O5-C6-S7 -80°; O5-C6-S7-C8 -176°", "delta_e_kcal_per_mol": 1.04}
{"conformer": "3", "shape": "C1-O2-C3-C4 3°; C3-C4-O5-C6 146°; C4-O5-C6-S7 -71°; O5-C6-S7-C8 -63°", "delta_e_kcal_per_mol": 1.05}
{"conformer": "4", "shape": "C1-O2-C3-C4 -2°; C3-C4-O5-C6 -138°; C4-O5-C6-S7 -81°; O5-C6-S7-C8 -66°", "delta_e_kcal_per_mol": 1.20}
{"conformer": "5", "shape": "C1-O2-C3-C4 -139°; C3-C4-O5-C6 5°; C4-O5-C6-S7 -78°; O5-C6-S7-C8 -63°", "delta_e_kcal_per_mol": 2.24}

### CO/C=C\OC[S@](C)=O

{"conformer": "1", "shape": "C1-O2-C3-C4 144°; C3-C4-O5-C6 -5°; C4-O5-C6-S7 -72°; O5-C6-S7-C8 -69°", "delta_e_kcal_per_mol": 0.00}
{"conformer": "2", "shape": "C1-O2-C3-C4 169°; C3-C4-O5-C6 134°; C4-O5-C6-S7 -74°; O5-C6-S7-C8 -58°", "delta_e_kcal_per_mol": 0.32}
{"conformer": "3", "shape": "C1-O2-C3-C4 172°; C3-C4-O5-C6 161°; C4-O5-C6-S7 78°; O5-C6-S7-C8 48°", "delta_e_kcal_per_mol": 0.57}
{"conformer": "4", "shape": "C1-O2-C3-C4 145°; C3-C4-O5-C6 -33°; C4-O5-C6-S7 -66°; O5-C6-S7-C8 -157°", "delta_e_kcal_per_mol": 1.18}